Effects of one substituent, calculated (isolated molecules, 298.15 K, ±2 kJ/mol):

Bond dissociation enthalpy

substituent,molecule,product,bond dissociation enthalpy (kJ/mol)
dimethylamino,CN(C)CNC(=O)OCC=O,CN(C)CNC([O])=O + [CH2]C=O,334.8
amino,NCNC(=O)OCC=O,NCNC([O])=O + [CH2]C=O,339.1
mercapto,O=CCOC(=O)NCS,[CH2]C=O + [O]C(=O)NCS,340.3
ethyl,CCCNC(=O)OCC=O,CCCNC([O])=O + [CH2]C=O,335.6
fluoro,O=CCOC(=O)NCF,[CH2]C=O + [O]C(=O)NCF,335.5
tert-butyl,CC(C)(C)CNC(=O)OCC=O,CC(C)(C)CNC([O])=O + [CH2]C=O,336.7
H,CNC(=O)OCC=O,CNC([O])=O + [CH2]C=O,335.4
phenyl,O=CCOC(=O)NCc1ccccc1,[CH2]C=O + [O]C(=O)NCc1ccccc1,339.2
chloro,O=CCOC(=O)NCCl,[CH2]C=O + [O]C(=O)NCCl,341.1
trifluoromethyl,O=CCOC(=O)NCC(F)(F)F,[CH2]C=O + [O]C(=O)NCC(F)(F)F,341.2
aminomethyl,NCCNC(=O)OCC=O,NCCNC([O])=O + [CH2]C=O,330.1
cyano,N#CCNC(=O)OCC=O,N#CCNC([O])=O + [CH2]C=O,343.4

substituent,molecule,product,bond dissociation enthalpy (kJ/mol)
isopropyl,CC(C)C1CCN(C(=O)O)CC1,CC(C)C1C[CH]N(C(=O)O)CC1 + [H],391.0
tert-butyl,CC(C)(C)C1CCN(C(=O)O)CC1,CC(C)(C)C1C[CH]N(C(=O)O)CC1 + [H],391.1
ethynyl,C#CC1CCN(C(=O)O)CC1,C#CC1C[CH]N(C(=O)O)CC1 + [H],406.2
fluoro,O=C(O)N1CCC(F)CC1,O=C(O)N1[CH]CC(F)CC1 + [H],395.8
aminomethyl,NCC1CCN(C(=O)O)CC1,NCC1C[CH]N(C(=O)O)CC1 + [H],393.0
hydroxy,O=C(O)N1CCC(O)CC1,O=C(O)N1[CH]CC(O)CC1 + [H],393.1
nitro,O=C(O)N1CCC([N+](=O)[O-])CC1,O=C(O)N1[CH]CC([N+](=O)[O-])CC1 + [H],395.4
amino,NC1CCN(C(=O)O)CC1,NC1C[CH]N(C(=O)O)CC1 + [H],406.0
carbamoyl,NC(=O)C1CCN(C(=O)O)CC1,NC(=O)C1C[CH]N(C(=O)O)CC1 + [H],390.7
mercapto,O=C(O)N1CCC(S)CC1,O=C(O)N1[CH]CC(S)CC1 + [H],394.9
carboxy,O=C(O)C1CCN(C(=O)O)CC1,O=C(O)C1C[CH]N(C(=O)O)CC1 + [H],396.4
methoxy,COC1CCN(C(=O)O)CC1,COC1C[CH]N(C(=O)O)CC1 + [H],393.0

Proton affinity

substituent,molecule,product,proton affinity (kJ/mol)
hydroxy,CC1CCN(O)C(=O)C1,CC1CCN(O)C(=[OH+])C1,897.3
ethyl,CCN1CCC(C)CC1=O,CCN1CCC(C)CC1=[OH+],938.4
H,CC1CCNC(=O)C1,CC1CCNC(=[OH+])C1,915.2
aminomethyl,CC1CCN(CN)C(=O)C1,CC1CCN(CN)C(=[OH+])C1,952.1
methoxy,CON1CCC(C)CC1=O,CON1CCC(C)CC1=[OH+],928.3
tert-butyl,CC1CCN(C(C)(C)C)C(=O)C1,CC1CCN(C(C)(C)C)C(=[OH+])C1,942.5
acetamido,CC(=O)NN1CCC(C)CC1=O,CC(=O)NN1CCC(C)CC1=[OH+],913.8
nitro,CC1CCN([N+](=O)[O-])C(=O)C1,CC1CCN([N+](=O)[O-])C(=[OH+])C1,867.1
benzyl,CC1CCN(Cc2ccccc2)C(=O)C1,CC1CCN(Cc2ccccc2)C(=[OH+])C1,938.2
trifluoromethyl,CC1CCN(C(F)(F)F)C(=O)C1,CC1CCN(C(F)(F)F)C(=[OH+])C1,867.4
fluoro,CC1CCN(F)C(=O)C1,CC1CCN(F)C(=[OH+])C1,883.3
amino,CC1CCN(N)C(=O)C1,CC1CCN(N)C(=[OH+])C1,933.2